Geometry (calculated, gas phase, Å, at the energy minimum)

24
C11H12S
C 2.33 1.48 0.22
C -1.02 0.89 0.75
H 1.92 -0.46 1.15
C -2.68 -1.34 0.82
H -2.53 1.86 1.92
C -0.63 -0.28 0.08
H -4.01 -0.13 1.99
H -1.49 -0.76 -2.33
C -1.47 -1.39 0.14
C 1.87 0.04 0.19
C 3.18 0.42 -0.42
H 1.82 2.17 -0.46
H -1.16 -2.31 -0.35
H 2.63 1.91 1.16
C 0.68 -0.35 -0.62
S -0.43 -1.10 -3.08
H -3.31 -2.21 0.85
H 4.07 0.12 0.10
C 0.81 -0.73 -1.90
C -2.23 0.94 1.42
H 1.80 -0.81 -2.33
H -0.37 1.76 0.73
H 3.27 0.44 -1.49
C -3.07 -0.17 1.46

Structure: S/C=C(\c1ccccc1)C1CC1

16
C5H9BrSi
H -0.15 -2.35 0.45
Si -0.43 2.16 -0.39
C 0.79 -1.88 0.21
C 0.84 -0.38 0.15
H -1.33 -0.94 1.71
C 0.89 -1.19 -1.12
C -1.34 0.02 1.21
H -0.57 3.23 0.62
H -1.55 2.23 -1.35
H 0.00 -1.18 -1.73
C -0.36 0.47 0.43
H 1.78 0.08 0.44
Br -2.90 1.01 1.57
H 1.67 -2.39 0.58
H 1.82 -1.23 -1.66
H 0.84 2.34 -1.12

Structure: [SiH3]/C(=C\Br)C1CC1